## Computed reaction enthalpies from bond strengths (gas phase, 298.15 K, bond dissociation enthalpies in kcal/mol, ±0.4 kcal/mol)

C=C(C)C=CO + N (ammonia) → C=C(N)C=CO + C (methane): ΔH -1.1 kcal/mol
  broken: C-C in C=C(C)C=CO 90.2, N-H in N (ammonia) 107.2
  formed: C-N in C=C(N)C=CO 93.8, C-H in C (methane) 104.7